## Conformers (calculated, isolated molecules, atoms numbered as in the SMILES, hydrogens last, from a machine-learned potential, ±0.004 eV)

### NCOC(=O)[C@H](N)CN

conformer: shape | ΔE (eV)
1: H10-N1-C2-O3 61°; N1-C2-O3-C4 -179°; C2-O3-C4-O5 -1°; O3-C4-C6-N7 -47°; C4-C6-N7-H15 45° | 0.000
2: H10-N1-C2-O3 61°; N1-C2-O3-C4 178°; C2-O3-C4-O5 2°; O3-C4-C6-N7 -162°; C4-C6-N7-H15 -40° | 0.000
3: H10-N1-C2-O3 60°; N1-C2-O3-C4 177°; C2-O3-C4-O5 1°; O3-C4-C6-N7 -167°; C4-C6-N7-H15 78° | 0.002
4: H10-N1-C2-O3 61°; N1-C2-O3-C4 180°; C2-O3-C4-O5 -1°; O3-C4-C6-N7 24°; C4-C6-N7-H15 -46° | 0.077

### C=C/C=C(\C)C(=O)Cl

1: C1-C2-C3-C4 -180°; C3-C4-C6-O7 -180° | 0.000
2: C1-C2-C3-C4 -179°; C3-C4-C6-O7 0° | 0.052
3: C1-C2-C3-C4 -39°; C3-C4-C6-O7 -180° | 0.147
4: C1-C2-C3-C4 -40°; C3-C4-C6-O7 7° | 0.202

### FC(F)(F)[C@H]1C[C@H](Cl)CO1

1: F1-C2-C5-C6 -60° | 0.000
2: F1-C2-C5-C6 -174° | 0.028

### FC(F)(F)[C@H]1C[C@@H](Cl)CO1

1: F1-C2-C5-C6 179° | 0.000
2: F1-C2-C5-C6 63° | 0.059

### NC(=O)[C@H]1CCCC[C@](F)(C#CC(F)F)[C@H]1F

1: H18-N1-C2-O3 -14°; N1-C2-C4-C5 165° | 0.000
2: H18-N1-C2-O3 -173°; N1-C2-C4-C5 -83° | 0.044
3: H18-N1-C2-O3 -163°; N1-C2-C4-C5 162° | 0.053
4: H18-N1-C2-O3 -167°; N1-C2-C4-C5 175° | 0.090
5: H18-N1-C2-O3 12°; N1-C2-C4-C5 -29° | 0.117

### NC(=O)[C@H]1CCCC[C@@](F)(C#CC(F)F)[C@H]1F

1: H18-N1-C2-O3 -15°; N1-C2-C4-C5 158° | 0.000
2: H18-N1-C2-O3 -175°; N1-C2-C4-C5 -85° | 0.003
3: H18-N1-C2-O3 -4°; N1-C2-C4-C5 -83° | 0.010
4: H18-N1-C2-O3 -6°; N1-C2-C4-C5 -89° | 0.027
5: H18-N1-C2-O3 167°; N1-C2-C4-C5 167° | 0.067